Distorted molecules: computed positions (Å), displacements from the relaxed shape (Å), forces (eV/Å, ±0.009) and work on the way back, half of force times distance (eV); atoms in the order of the SMILES, hydrogens last

C=CC[C@H](NS(C)(=O)=O)C(=O)O

C1: at (2.600, 1.765, 0.777); moved by (0.014, -0.016, -0.013); force (1.673, 3.222, 3.744); work (0.038)
C2: at (2.408, 0.687, 0.154); moved by (0.061, 0.078, -0.049); force (-2.226, -8.270, -0.247); work (0.384)
C3: at (1.402, 0.421, -1.015); moved by (-0.139, -0.033, 0.034); force (9.507, 4.878, -4.482); work (0.817)
C4: at (0.186, -0.119, -0.796); moved by (0.019, 0.066, -0.024); force (-3.945, -5.272, -0.160); work (0.210)
N5: at (-0.516, 0.583, 0.117); moved by (0.082, -0.087, 0.017); force (-6.096, 3.354, 3.055); work (0.370)
S6: at (-2.342, 0.785, 0.009); moved by (-0.119, 0.017, -0.012); force (6.513, -8.760, -8.842); work (0.409)
C7: at (-2.885, -0.637, 0.753); moved by (-0.002, 0.055, -0.007); force (-3.148, -3.150, 1.201); work (0.088)
O8: at (-2.600, 1.810, 0.786); moved by (-0.014, -0.054, -0.071); force (-2.484, 8.724, 5.930); work (0.429)
O9: at (-2.588, 0.686, -1.432); moved by (-0.028, -0.043, -0.066); force (-0.124, 0.545, 2.365); work (0.088)
C10: at (0.455, -1.560, -0.339); moved by (0.108, 0.018, -0.145); force (-4.885, -1.605, 9.302); work (0.953)
O11: at (-0.051, -1.960, 0.931); moved by (-0.082, -0.039, 0.016); force (3.007, 1.969, -6.881); work (0.217)
O12: at (0.989, -2.441, -1.077); moved by (0.056, -0.040, 0.004); force (1.111, 1.473, -3.080); work (0.005)
H13: at (2.226, 2.611, 0.304); moved by (0.009, -0.093, -0.059); force (-0.563, 1.873, -0.369); work (0.079)
H14: at (3.088, 1.883, 1.805); moved by (-0.071, 0.037, 0.102); force (-0.492, -0.316, -1.891); work (0.085)
H15: at (2.684, -0.373, 0.701); moved by (-0.044, -0.074, 0.043); force (-0.318, 2.599, -1.362); work (0.118)
H16: at (2.009, -0.274, -1.703); moved by (-0.060, -0.103, 0.066); force (-0.862, 0.999, 0.608); work (0.006)
H17: at (1.364, 1.442, -1.614); moved by (0.007, 0.016, -0.113); force (-0.212, -1.876, 1.112); work (0.079)
H18: at (-0.443, -0.337, -1.728); moved by (-0.068, -0.064, -0.015); force (0.774, 0.989, 0.922); work (0.065)
H19: at (-0.278, 0.854, 1.103); moved by (-0.061, 0.017, 0.082); force (0.489, -0.946, -1.794); work (0.097)
H20: at (-2.469, -0.735, 1.817); moved by (0.051, 0.034, 0.036); force (-0.668, 0.278, -1.648); work (0.042)
H21: at (-4.132, -0.562, 0.781); moved by (-0.167, 0.018, 0.040); force (3.327, -0.178, 0.015); work (0.279)
H22: at (-2.613, -1.593, 0.156); moved by (-0.032, -0.034, -0.026); force (-0.364, 1.855, 0.985); work (0.039)
H23: at (1.017, -3.237, -0.618); moved by (-0.009, 0.022, 0.031); force (-0.012, -2.386, 1.514); work (0.003)

Sum of the work: 4.897 eV. Energy above the relaxed shape: 5.081 eV

O=C(COC(F)(F)F)O/N=C/O

O1: at (-2.151, -0.888, 0.596); moved by (-0.102, 0.081, -0.022); force (5.575, 0.201, -0.573); work (0.270)
C2: at (-0.883, -0.744, 0.459); moved by (0.006, -0.020, -0.018); force (-2.768, 0.295, 3.962); work (0.047)
C3: at (0.314, -0.774, 1.653); moved by (0.210, 0.090, 0.038); force (-21.203, -11.078, 4.883); work (2.632)
O4: at (1.319, -0.322, 1.338); moved by (-0.063, -0.035, -0.034); force (15.301, 9.950, -2.431); work (0.615)
C5: at (1.453, 0.998, 1.784); moved by (-0.051, 0.005, 0.029); force (2.821, 1.762, 0.914); work (0.054)
F6: at (1.589, 1.092, 3.207); moved by (0.143, -0.036, 0.123); force (-2.498, -0.609, -2.538); work (0.324)
F7: at (0.575, 1.872, 1.190); moved by (0.033, 0.100, -0.063); force (0.679, -1.981, 1.949); work (0.149)
F8: at (2.653, 1.456, 1.493); moved by (-0.019, 0.018, 0.152); force (0.104, -0.501, -1.482); work (0.118)
O9: at (-0.163, -0.352, -0.546); moved by (0.108, 0.008, 0.118); force (-2.589, -0.101, -3.479); work (0.345)
N10: at (-1.218, -0.289, -1.671); moved by (-0.031, -0.052, 0.072); force (4.117, 1.746, -3.804); work (0.246)
C11: at (-0.490, 0.040, -2.827); moved by (0.027, 0.003, -0.038); force (1.746, -2.432, 9.233); work (0.156)
O12: at (-1.116, 0.139, -3.875); moved by (0.021, -0.075, 0.082); force (-1.067, 0.922, -5.427); work (0.268)
H13: at (0.282, -1.937, 1.792); moved by (0.003, -0.011, 0.024); force (0.682, 1.775, 0.076); work (0.008)
H14: at (-0.424, -0.443, 2.550); moved by (-0.067, 0.014, 0.038); force (2.414, -0.057, -1.368); work (0.107)
H15: at (0.652, 0.054, -2.831); moved by (0.093, -0.091, -0.002); force (-1.804, 0.226, -0.146); work (0.094)
H16: at (-2.043, 0.139, -3.719); moved by (0.040, 0.040, 0.091); force (-1.513, -0.119, 0.233); work (0.022)

Sum of the work: 5.456 eV. Energy above the relaxed shape: 5.015 eV